Tautomeric equilibria (calculated, gas phase, 298.15 K, from a machine-learned potential, ±0.016 eV):

tautomer A: tautomer B | ΔH (A to B) (eV) | ΔG (A to B) (eV)
- COC(=O)C1CCC1=O: COC(O)=C1CC=C1O | 1.792 | 1.784
- COC(=O)C1CCC1=O: COC(=O)C1=C(O)CC1 | 0.264 | 0.285
- COC(=O)C1CCC1=O: COC(O)=C1CCC1=O | 0.620 | 0.648
- COC(=O)C1CCC1=O: COC(=O)C1CC=C1O | 0.596 | 0.615
- NC(=O)C1OC1CF: N=C(O)C1OC1CF | 0.518 | 0.530
- NC(=O)C1OC1CF: NC(O)=C1OC1CF | 1.616 | 1.599
- CNC(=O)OCCO: CN=C(O)OCCO | 0.799 | 0.820
- NC(=O)C1CNC1=O: NC(=O)C1CN=C1O | 0.796 | 0.795
- NC(=O)C1CNC1=O: NC(O)=C1CNC1=O | 0.856 | 0.863
- NC(=O)C1CNC1=O: N=C(O)C1CN=C1O | 1.319 | 1.332
- NC(=O)C1CNC1=O: N=C(O)C1=C(O)NC1 | 1.611 | 1.626
- CC(=O)C=NCN(C)C: C=C(O)C=NCN(C)C | 0.210 | 0.259
- CC(=O)c1cnns1: C=C(O)c1cnns1 | 0.466 | 0.489
- O=CCOCBr: OC=COCBr | 0.261 | 0.254
- O=CCCCCON=O: O=NOCCCC=CO | 0.380 | 0.382